**Bond dissociation enthalpy by substituent (calculated, isolated molecules, 298.15 K, ±0.6 kcal/mol)**

substituent,molecule,product,bond dissociation enthalpy (kcal/mol)
dimethylamino,CN(C)c1ccc2cc(CO)oc2c1,CN(C)c1c[c]c2cc(CO)oc2c1 + [H],113.1
tert-butyl,CC(C)(C)c1ccc2cc(CO)oc2c1,CC(C)(C)c1c[c]c2cc(CO)oc2c1 + [H],113.1
isopropyl,CC(C)c1ccc2cc(CO)oc2c1,CC(C)c1c[c]c2cc(CO)oc2c1 + [H],113.2
cyclopropyl,OCc1cc2ccc(C3CC3)cc2o1,OCc1cc2[c]cc(C3CC3)cc2o1 + [H],113.3
ethyl,CCc1ccc2cc(CO)oc2c1,CCc1c[c]c2cc(CO)oc2c1 + [H],113.3
benzyl,OCc1cc2ccc(Cc3ccccc3)cc2o1,OCc1cc2[c]cc(Cc3ccccc3)cc2o1 + [H],113.3
methyl,Cc1ccc2cc(CO)oc2c1,Cc1c[c]c2cc(CO)oc2c1 + [H],113.3
amino,Nc1ccc2cc(CO)oc2c1,Nc1c[c]c2cc(CO)oc2c1 + [H],113.3
aminomethyl,NCc1ccc2cc(CO)oc2c1,NCc1c[c]c2cc(CO)oc2c1 + [H],113.3
hydroxymethyl,OCc1ccc2cc(CO)oc2c1,OCc1c[c]c2cc(CO)oc2c1 + [H],113.4
vinyl,C=Cc1ccc2cc(CO)oc2c1,C=Cc1c[c]c2cc(CO)oc2c1 + [H],113.4
phenyl,OCc1cc2ccc(-c3ccccc3)cc2o1,OCc1cc2[c]cc(-c3ccccc3)cc2o1 + [H],113.4
methylthio,CSc1ccc2cc(CO)oc2c1,CSc1c[c]c2cc(CO)oc2c1 + [H],113.4
mercapto,OCc1cc2ccc(S)cc2o1,OCc1cc2[c]cc(S)cc2o1 + [H],113.4
methoxy,COc1ccc2cc(CO)oc2c1,COc1c[c]c2cc(CO)oc2c1 + [H],113.4
H,OCc1cc2ccccc2o1,OCc1cc2[c]cccc2o1 + [H],113.4
hydroxy,OCc1cc2ccc(O)cc2o1,OCc1cc2[c]cc(O)cc2o1 + [H],113.5
acetamido,CC(=O)Nc1ccc2cc(CO)oc2c1,CC(=O)Nc1c[c]c2cc(CO)oc2c1 + [H],113.6
acetyl,CC(=O)c1ccc2cc(CO)oc2c1,CC(=O)c1c[c]c2cc(CO)oc2c1 + [H],113.6
bromo,OCc1cc2ccc(Br)cc2o1,OCc1cc2[c]cc(Br)cc2o1 + [H],113.6
carbamoyl,NC(=O)c1ccc2cc(CO)oc2c1,NC(=O)c1c[c]c2cc(CO)oc2c1 + [H],113.7
ethynyl,C#Cc1ccc2cc(CO)oc2c1,C#Cc1c[c]c2cc(CO)oc2c1 + [H],113.7
chloro,OCc1cc2ccc(Cl)cc2o1,OCc1cc2[c]cc(Cl)cc2o1 + [H],113.7
methoxycarbonyl,COC(=O)c1ccc2cc(CO)oc2c1,COC(=O)c1c[c]c2cc(CO)oc2c1 + [H],113.8
acetoxy,CC(=O)Oc1ccc2cc(CO)oc2c1,CC(=O)Oc1c[c]c2cc(CO)oc2c1 + [H],113.8
formyl,O=Cc1ccc2cc(CO)oc2c1,O=Cc1c[c]c2cc(CO)oc2c1 + [H],113.8
fluoro,OCc1cc2ccc(F)cc2o1,OCc1cc2[c]cc(F)cc2o1 + [H],113.8
carboxy,O=C(O)c1ccc2cc(CO)oc2c1,O=C(O)c1c[c]c2cc(CO)oc2c1 + [H],113.9
methylsulfonyl,CS(=O)(=O)c1ccc2cc(CO)oc2c1,CS(=O)(=O)c1c[c]c2cc(CO)oc2c1 + [H],114.0
trifluoromethyl,OCc1cc2ccc(C(F)(F)F)cc2o1,OCc1cc2[c]cc(C(F)(F)F)cc2o1 + [H],114.1
cyano,N#Cc1ccc2cc(CO)oc2c1,N#Cc1c[c]c2cc(CO)oc2c1 + [H],114.1
nitro,O=[N+]([O-])c1ccc2cc(CO)oc2c1,O=[N+]([O-])c1c[c]c2cc(CO)oc2c1 + [H],114.3

substituent,molecule,product,bond dissociation enthalpy (kcal/mol)
aminomethyl,CC(=O)Nc1cccc(C(=O)NCCN)c1,CC(=O)Nc1c[c]cc(C(=O)NCCN)c1 + [H],112.4
acetyl,CC(=O)CNC(=O)c1cccc(NC(C)=O)c1,CC(=O)CNC(=O)c1c[c]cc(NC(C)=O)c1 + [H],112.8
tert-butyl,CC(=O)Nc1cccc(C(=O)NCC(C)(C)C)c1,CC(=O)Nc1c[c]cc(C(=O)NCC(C)(C)C)c1 + [H],112.8
ethynyl,C#CCNC(=O)c1cccc(NC(C)=O)c1,C#CCNC(=O)c1c[c]cc(NC(C)=O)c1 + [H],112.8
methoxycarbonyl,COC(=O)CNC(=O)c1cccc(NC(C)=O)c1,COC(=O)CNC(=O)c1c[c]cc(NC(C)=O)c1 + [H],112.8
ethyl,CCCNC(=O)c1cccc(NC(C)=O)c1,CCCNC(=O)c1c[c]cc(NC(C)=O)c1 + [H],112.8
cyclopropyl,CC(=O)Nc1cccc(C(=O)NCC2CC2)c1,CC(=O)Nc1c[c]cc(C(=O)NCC2CC2)c1 + [H],112.8
isopropyl,CC(=O)Nc1cccc(C(=O)NCC(C)C)c1,CC(=O)Nc1c[c]cc(C(=O)NCC(C)C)c1 + [H],112.8
acetamido,CC(=O)NCNC(=O)c1cccc(NC(C)=O)c1,CC(=O)NCNC(=O)c1c[c]cc(NC(C)=O)c1 + [H],112.9
formyl,CC(=O)Nc1cccc(C(=O)NCC=O)c1,CC(=O)Nc1c[c]cc(C(=O)NCC=O)c1 + [H],112.9
methyl,CCNC(=O)c1cccc(NC(C)=O)c1,CCNC(=O)c1c[c]cc(NC(C)=O)c1 + [H],112.9
dimethylamino,CC(=O)Nc1cccc(C(=O)NCN(C)C)c1,CC(=O)Nc1c[c]cc(C(=O)NCN(C)C)c1 + [H],112.9
H,CNC(=O)c1cccc(NC(C)=O)c1,CNC(=O)c1c[c]cc(NC(C)=O)c1 + [H],112.9
acetoxy,CC(=O)Nc1cccc(C(=O)NCOC(C)=O)c1,CC(=O)Nc1c[c]cc(C(=O)NCOC(C)=O)c1 + [H],112.9
vinyl,C=CCNC(=O)c1cccc(NC(C)=O)c1,C=CCNC(=O)c1c[c]cc(NC(C)=O)c1 + [H],112.9
methylthio,CSCNC(=O)c1cccc(NC(C)=O)c1,CSCNC(=O)c1c[c]cc(NC(C)=O)c1 + [H],112.9
hydroxymethyl,CC(=O)Nc1cccc(C(=O)NCCO)c1,CC(=O)Nc1c[c]cc(C(=O)NCCO)c1 + [H],112.9
amino,CC(=O)Nc1cccc(C(=O)NCN)c1,CC(=O)Nc1c[c]cc(C(=O)NCN)c1 + [H],112.9
carboxy,CC(=O)Nc1cccc(C(=O)NCC(=O)O)c1,CC(=O)Nc1c[c]cc(C(=O)NCC(=O)O)c1 + [H],112.9
methoxy,COCNC(=O)c1cccc(NC(C)=O)c1,COCNC(=O)c1c[c]cc(NC(C)=O)c1 + [H],113.0
mercapto,CC(=O)Nc1cccc(C(=O)NCS)c1,CC(=O)Nc1c[c]cc(C(=O)NCS)c1 + [H],113.0
hydroxy,CC(=O)Nc1cccc(C(=O)NCO)c1,CC(=O)Nc1c[c]cc(C(=O)NCO)c1 + [H],113.0
fluoro,CC(=O)Nc1cccc(C(=O)NCF)c1,CC(=O)Nc1c[c]cc(C(=O)NCF)c1 + [H],113.1
chloro,CC(=O)Nc1cccc(C(=O)NCCl)c1,CC(=O)Nc1c[c]cc(C(=O)NCCl)c1 + [H],113.1
carbamoyl,CC(=O)Nc1cccc(C(=O)NCC(N)=O)c1,CC(=O)Nc1c[c]cc(C(=O)NCC(N)=O)c1 + [H],113.1
trifluoromethyl,CC(=O)Nc1cccc(C(=O)NCC(F)(F)F)c1,CC(=O)Nc1c[c]cc(C(=O)NCC(F)(F)F)c1 + [H],113.1
bromo,CC(=O)Nc1cccc(C(=O)NCBr)c1,CC(=O)Nc1c[c]cc(C(=O)NCBr)c1 + [H],113.1
cyano,CC(=O)Nc1cccc(C(=O)NCC#N)c1,CC(=O)Nc1c[c]cc(C(=O)NCC#N)c1 + [H],113.1
methylsulfonyl,CC(=O)Nc1cccc(C(=O)NCS(C)(=O)=O)c1,CC(=O)Nc1c[c]cc(C(=O)NCS(C)(=O)=O)c1 + [H],113.2
nitro,CC(=O)Nc1cccc(C(=O)NC[N+](=O)[O-])c1,CC(=O)Nc1c[c]cc(C(=O)NC[N+](=O)[O-])c1 + [H],113.2

substituent,molecule,product,bond dissociation enthalpy (kcal/mol)
aminomethyl,CCc1cccc(CCCN)c1,CCc1c[c]cc(CCCN)c1 + [H],112.2
benzyl,CCc1cccc(CCCc2ccccc2)c1,CCc1c[c]cc(CCCc2ccccc2)c1 + [H],112.2
tert-butyl,CCc1cccc(CCC(C)(C)C)c1,CCc1c[c]cc(CCC(C)(C)C)c1 + [H],112.2
cyclopropyl,CCc1cccc(CCC2CC2)c1,CCc1c[c]cc(CCC2CC2)c1 + [H],112.3
hydroxymethyl,CCc1cccc(CCCO)c1,CCc1c[c]cc(CCCO)c1 + [H],112.3
isopropyl,CCc1cccc(CCC(C)C)c1,CCc1c[c]cc(CCC(C)C)c1 + [H],112.3
acetyl,CCc1cccc(CCC(C)=O)c1,CCc1c[c]cc(CCC(C)=O)c1 + [H],112.3
ethyl,CCCCc1cccc(CC)c1,CCCCc1c[c]cc(CC)c1 + [H],112.3
phenyl,CCc1cccc(CCc2ccccc2)c1,CCc1c[c]cc(CCc2ccccc2)c1 + [H],112.3
methyl,CCCc1cccc(CC)c1,CCCc1c[c]cc(CC)c1 + [H],112.3
formyl,CCc1cccc(CCC=O)c1,CCc1c[c]cc(CCC=O)c1 + [H],112.3
H,CCc1cccc(CC)c1,CCc1c[c]cc(CC)c1 + [H],112.3
amino,CCc1cccc(CCN)c1,CCc1c[c]cc(CCN)c1 + [H],112.3
dimethylamino,CCc1cccc(CCN(C)C)c1,CCc1c[c]cc(CCN(C)C)c1 + [H],112.3
mercapto,CCc1cccc(CCS)c1,CCc1c[c]cc(CCS)c1 + [H],112.3
vinyl,C=CCCc1cccc(CC)c1,C=CCCc1c[c]cc(CC)c1 + [H],112.3
methoxycarbonyl,CCc1cccc(CCC(=O)OC)c1,CCc1c[c]cc(CCC(=O)OC)c1 + [H],112.3
methylthio,CCc1cccc(CCSC)c1,CCc1c[c]cc(CCSC)c1 + [H],112.4
acetamido,CCc1cccc(CCNC(C)=O)c1,CCc1c[c]cc(CCNC(C)=O)c1 + [H],112.4
methoxy,CCc1cccc(CCOC)c1,CCc1c[c]cc(CCOC)c1 + [H],112.4
carboxy,CCc1cccc(CCC(=O)O)c1,CCc1c[c]cc(CCC(=O)O)c1 + [H],112.4
ethynyl,C#CCCc1cccc(CC)c1,C#CCCc1c[c]cc(CC)c1 + [H],112.4
hydroxy,CCc1cccc(CCO)c1,CCc1c[c]cc(CCO)c1 + [H],112.4
acetoxy,CCc1cccc(CCOC(C)=O)c1,CCc1c[c]cc(CCOC(C)=O)c1 + [H],112.4
carbamoyl,CCc1cccc(CCC(N)=O)c1,CCc1c[c]cc(CCC(N)=O)c1 + [H],112.5
cyano,CCc1cccc(CCC#N)c1,CCc1c[c]cc(CCC#N)c1 + [H],112.5
chloro,CCc1cccc(CCCl)c1,CCc1c[c]cc(CCCl)c1 + [H],112.5
fluoro,CCc1cccc(CCF)c1,CCc1c[c]cc(CCF)c1 + [H],112.5
bromo,CCc1cccc(CCBr)c1,CCc1c[c]cc(CCBr)c1 + [H],112.5
methylsulfonyl,CCc1cccc(CCS(C)(=O)=O)c1,CCc1c[c]cc(CCS(C)(=O)=O)c1 + [H],112.6
trifluoromethyl,CCc1cccc(CCC(F)(F)F)c1,CCc1c[c]cc(CCC(F)(F)F)c1 + [H],112.6
nitro,CCc1cccc(CC[N+](=O)[O-])c1,CCc1c[c]cc(CC[N+](=O)[O-])c1 + [H],112.6